Distorted molecules, calculated positions (bohr) and forces (hartree/bohr, ±0.00018). Atoms in the order of the SMILES, hydrogens last

N#CC/C=C\C(=O)OCc1cccs1

Energy above the relaxed shape: 0.0588 hartree

atom x y z Fx Fy Fz
N1 -10.365 -4.412 1.409 -0.0651 -0.0313 -0.0072
C2 -8.512 -3.373 1.562 0.0910 0.0288 0.0115
C3 -5.921 -2.268 1.928 -0.0175 0.0369 -0.0529
C4 -3.787 -4.115 2.049 -0.0803 -0.0440 -0.0014
C5 -1.425 -3.663 2.018 0.1093 0.0353 0.0085
C6 -0.260 -1.028 1.935 -0.0886 0.0040 0.0036
O7 -1.623 0.893 1.881 0.0362 -0.0280 -0.0013
O8 2.168 -1.149 1.997 0.0444 0.0423 -0.0162
C9 3.387 1.434 1.689 0.0283 -0.0038 0.0361
C10 3.721 2.448 -0.914 -0.0768 -0.0131 0.0400
C11 5.735 2.392 -2.310 0.0185 0.0157 -0.0799
C12 5.277 3.346 -4.939 0.0865 -0.0345 0.0644
C13 3.045 4.132 -5.174 -0.1480 0.0445 -0.0033
S14 1.023 3.655 -2.437 0.0359 0.0015 -0.0248
H15 -5.565 -0.883 0.168 -0.0083 -0.0290 0.0410
H16 -6.071 -1.025 3.545 0.0063 0.0019 0.0037
H17 -4.326 -6.131 2.061 -0.0002 0.0123 0.0030
H18 0.112 -5.067 2.239 -0.0202 0.0010 -0.0059
H19 2.448 2.774 2.982 -0.0043 -0.0101 -0.0112
H20 5.299 1.171 2.541 -0.0145 -0.0047 -0.0091
H21 7.491 1.730 -1.802 0.0347 -0.0156 0.0158
H22 6.669 3.664 -6.298 0.0226 -0.0018 -0.0172
H23 2.080 5.140 -6.701 0.0101 -0.0082 0.0028

CN(COC(F)(F)F)C(=O)CF

Energy above the relaxed shape: 0.0456 hartree

atom x y z Fx Fy Fz
C1 2.073 1.855 -2.972 0.0394 -0.0431 -0.0363
N2 1.388 -0.023 -1.078 0.0627 -0.0119 0.0006
C3 -1.099 -0.621 -0.860 -0.0295 0.0055 -0.0003
O4 -2.157 1.427 0.467 -0.0672 0.0389 0.0348
C5 -4.917 1.382 0.890 0.1055 0.0411 -0.0073
F6 -5.513 -0.649 2.008 -0.0204 -0.0344 0.0380
F7 -5.503 3.490 2.161 0.0034 -0.0234 -0.0021
F8 -5.958 1.423 -1.264 -0.0372 0.0059 -0.0505
C9 3.175 -0.823 0.709 0.0416 0.0895 -0.0494
O10 5.268 0.318 0.725 -0.0399 -0.0358 0.0044
C11 2.522 -2.575 2.707 -0.0050 -0.0102 0.0228
F12 1.643 -4.825 1.824 -0.0144 -0.0124 -0.0044
H13 4.126 1.642 -3.579 -0.0262 -0.0054 0.0113
H14 1.986 3.699 -2.378 -0.0105 0.0434 0.0216
H15 0.941 1.630 -4.722 0.0015 -0.0023 0.0150
H16 -1.314 -2.194 0.356 -0.0075 -0.0271 -0.0037
H17 -1.927 -0.664 -2.739 -0.0067 -0.0132 0.0009
H18 1.245 -1.677 4.044 -0.0111 -0.0024 -0.0030
H19 4.173 -2.957 3.761 0.0217 -0.0026 0.0078

O=C1[C@H](Cl)CC[C@H]1Cl

Energy above the relaxed shape: 0.0113 hartree

atom x y z Fx Fy Fz
O1 3.465 0.546 -3.295 -0.0038 0.0000 -0.0028
C2 1.834 0.284 -1.747 0.0135 -0.0002 0.0185
C3 -0.876 1.087 -1.864 -0.0347 -0.0079 -0.0986
Cl4 -1.049 4.415 -1.775 0.0011 0.0086 0.0064
C5 -2.278 -0.203 0.170 -0.0001 -0.0022 0.0241
C6 -0.277 -0.190 2.267 -0.0009 -0.0047 0.0086
C7 2.156 -0.860 0.897 0.0040 -0.0048 0.0012
Cl8 2.401 -4.209 0.457 0.0003 -0.0009 0.0005
H9 -1.670 0.570 -3.909 0.0178 0.0104 0.0434
H10 -4.011 0.768 0.689 0.0003 0.0000 -0.0001
H11 -2.736 -2.145 -0.345 0.0016 0.0014 -0.0026
H12 -0.088 1.712 3.040 -0.0002 0.0002 0.0000
H13 -0.694 -1.486 3.803 0.0011 0.0001 0.0010
H14 3.892 -0.245 1.793 0.0001 -0.0001 0.0005

CP(C)CC(=O)/C=C(/O)[S@](C)=O

Energy above the relaxed shape: 0.0607 hartree

atom x y z Fx Fy Fz
C1 -4.438 -0.927 3.837 0.0124 0.0383 0.0159
P2 -5.482 0.309 0.805 -0.0272 0.0138 0.0117
C3 -4.591 -2.241 -1.255 0.0016 -0.0622 0.0441
C4 -3.107 2.740 0.225 0.0236 -0.0434 -0.0973
C5 -0.431 1.564 0.105 -0.0331 0.0397 0.0815
O6 0.706 1.315 2.179 -0.0026 -0.0057 -0.0254
C7 0.528 0.959 -2.193 0.0961 -0.0580 -0.1011
C8 2.926 -0.438 -2.447 -0.0783 0.0293 0.0062
O9 3.870 -1.335 -4.635 -0.0899 0.0662 0.0051
S10 4.667 -1.557 0.342 -0.0125 0.0200 -0.0157
C11 6.222 1.488 0.768 0.0139 -0.0199 0.0402
O12 6.490 -3.191 -1.001 0.0163 -0.0100 -0.0013
H13 -5.519 -2.506 4.350 -0.0174 -0.0231 0.0057
H14 -4.647 0.536 5.404 0.0017 -0.0170 -0.0230
H15 -2.470 -1.446 3.740 0.0081 -0.0029 0.0026
H16 -2.635 -3.050 -0.839 -0.0250 0.0093 -0.0080
H17 -6.081 -3.868 -0.872 0.0312 0.0319 -0.0057
H18 -4.794 -1.804 -3.156 -0.0006 0.0107 -0.0364
H19 -3.561 3.711 -1.694 0.0054 -0.0200 0.0290
H20 -3.061 4.149 1.474 -0.0039 0.0512 0.0589
H21 -0.355 1.405 -4.065 0.0037 -0.0032 0.0251
H22 5.250 -2.168 -4.112 0.0863 -0.0565 0.0234
H23 7.681 1.051 2.234 -0.0081 0.0033 -0.0133
H24 4.996 2.887 1.598 -0.0082 0.0019 -0.0050
H25 7.124 2.004 -0.941 0.0064 0.0063 -0.0172

N#Cc1ccc(-c2ccc([N+](=O)[O-])cc2)[nH]1

Energy above the relaxed shape: 0.2175 hartree

atom x y z Fx Fy Fz
N1 -3.233 9.848 3.482 0.0818 -0.1523 -0.0078
C2 -2.052 7.709 3.353 -0.1547 0.2752 0.0206
C3 -0.822 5.659 3.119 0.1022 -0.0805 0.0289
C4 1.459 4.811 4.423 -0.0128 0.0615 0.0629
C5 2.200 2.540 3.529 -0.1012 0.0338 -0.0595
C6 0.168 2.200 1.680 0.2254 -0.2726 -0.0234
C7 0.341 -0.238 -0.128 -0.0647 0.0586 0.0244
C8 -1.886 -0.993 -1.101 -0.1229 -0.0344 -0.0669
C9 -2.205 -3.314 -2.861 0.0420 0.0934 0.0890
C10 0.019 -4.573 -3.120 -0.0529 0.0178 -0.0351
N11 -0.171 -6.508 -4.928 0.2075 -0.0152 0.0942
O12 1.845 -7.757 -5.068 -0.0080 -0.0023 -0.0218
O13 -2.026 -7.014 -5.730 -0.1884 -0.0543 -0.1032
C14 2.249 -3.911 -2.120 0.0304 -0.0130 0.0085
C15 2.261 -1.822 -0.706 0.0999 0.0241 0.0852
N16 -1.322 3.833 1.405 -0.1512 0.1404 -0.0472
H17 2.199 5.804 6.237 -0.0135 -0.0144 -0.0411
H18 3.428 1.185 4.020 0.0448 -0.0390 0.0184
H19 -3.949 0.068 -0.904 0.0600 -0.0232 0.0028
H20 -3.989 -3.886 -3.466 -0.0205 -0.0057 -0.0132
H21 3.854 -5.164 -2.265 -0.0007 0.0052 -0.0023
H22 3.927 -1.520 0.672 -0.0147 -0.0038 -0.0351
H23 -2.599 3.948 -0.080 0.0119 0.0008 0.0216

C/C=C/CON=O

Energy above the relaxed shape: 0.0057 hartree

atom x y z Fx Fy Fz
C1 0.891 1.367 4.464 0.0203 0.0145 0.0000
C2 1.267 1.255 1.641 -0.0307 -0.0202 0.0273
C3 0.133 -0.493 0.243 0.0033 -0.0136 -0.0231
C4 0.506 -0.639 -2.606 -0.0110 -0.0074 0.0124
O5 -1.936 -0.293 -3.840 0.0157 0.0149 0.0083
N6 -2.757 -2.492 -5.049 0.0169 -0.0034 0.0066
O7 -4.679 -2.110 -6.042 -0.0202 -0.0027 -0.0115
H8 -0.320 -0.108 5.186 0.0007 -0.0074 -0.0011
H9 2.792 1.289 5.368 -0.0154 -0.0011 -0.0009
H10 0.019 3.159 5.040 0.0041 -0.0019 -0.0030
H11 2.316 2.699 0.795 0.0176 0.0190 -0.0126
H12 -1.034 -1.985 1.088 0.0045 0.0080 -0.0023
H13 1.158 -2.508 -3.237 0.0028 0.0062 0.0043
H14 1.834 0.848 -3.188 -0.0086 -0.0049 -0.0044

O=[N+]([O-])c1ccc(/C(CF)=N\O)cc1

Energy above the relaxed shape: 0.1724 hartree

atom x y z Fx Fy Fz
O1 2.539 -1.562 -7.751 0.0468 -0.3140 -0.1761
N2 2.433 0.183 -6.791 -0.0955 0.3130 0.1941
O3 2.360 2.350 -7.690 0.0218 0.0036 -0.0045
C4 1.198 0.090 -3.989 0.0551 -0.0453 -0.0061
C5 1.294 -2.462 -2.907 -0.0723 0.1322 0.0955
C6 0.202 -2.378 -0.302 0.0401 -0.0094 -0.0714
C7 -0.252 0.054 0.857 -0.0506 -0.1148 0.0809
C8 -1.498 -0.074 3.492 0.1950 -0.1461 0.0107
C9 -3.402 1.355 4.179 -0.0942 0.0937 0.0580
F10 -2.704 3.903 4.607 0.0000 0.0038 -0.0160
N11 -0.401 -1.579 5.454 -0.0370 0.0441 -0.0812
O12 1.605 -3.097 4.515 -0.0122 0.0060 0.0366
C13 -0.221 2.270 -0.179 0.0585 0.0139 -0.1300
C14 0.810 2.325 -2.755 -0.0118 0.0048 0.0116
H15 1.626 -4.017 -3.908 0.0154 -0.0615 -0.0373
H16 -0.028 -4.298 0.522 -0.0020 0.0279 0.0053
H17 -4.926 1.189 2.942 -0.0250 0.0128 -0.0318
H18 -4.210 0.921 5.921 -0.0070 -0.0207 0.0330
H19 2.015 -3.929 6.130 0.0019 0.0054 -0.0214
H20 -0.363 3.947 0.670 -0.0159 0.0581 0.0389
H21 1.367 4.021 -3.830 -0.0108 -0.0075 0.0114

CC(=O)N[C@H]1C(=O)OC[C@@H]1c1ccco1

Energy above the relaxed shape: 0.0729 hartree

atom x y z Fx Fy Fz
C1 3.823 -3.122 5.119 0.0430 0.0146 0.0520
C2 1.953 -2.336 3.451 -0.0804 -0.2018 -0.1693
O3 1.067 -4.316 1.746 0.0432 0.0867 0.0785
N4 0.861 -0.259 3.096 -0.0102 0.0891 0.0346
C5 -1.361 0.319 1.663 -0.0048 -0.0082 -0.0078
C6 -3.317 1.693 3.266 0.0005 0.0030 0.0037
O7 -3.566 1.578 5.509 0.0008 -0.0008 -0.0012
O8 -4.732 3.188 1.767 0.0013 -0.0023 0.0006
C9 -3.831 3.029 -0.800 -0.0003 -0.0004 0.0000
C10 -1.095 2.115 -0.577 0.0029 0.0004 0.0005
C11 -0.089 0.974 -2.925 0.0008 -0.0023 -0.0011
C12 0.620 -1.395 -3.599 0.0001 -0.0004 -0.0009
C13 1.383 -1.234 -6.197 -0.0004 0.0008 0.0008
C14 1.076 1.209 -6.885 0.0002 0.0000 -0.0005
O15 0.176 2.599 -4.914 -0.0005 0.0017 0.0001
H16 3.011 -4.247 6.638 -0.0010 0.0010 -0.0006
H17 5.333 -4.212 4.259 -0.0052 0.0020 -0.0052
H18 4.582 -1.382 5.906 0.0124 -0.0019 0.0127
H19 1.240 0.866 4.582 -0.0060 0.0207 -0.0011
H20 -2.178 -1.469 1.022 0.0024 -0.0014 0.0012
H21 -4.024 4.887 -1.645 0.0005 -0.0005 0.0002
H22 -4.981 1.667 -1.835 0.0002 0.0001 0.0002
H23 0.086 3.712 -0.007 0.0000 0.0007 -0.0002
H24 0.639 -3.027 -2.384 0.0004 -0.0006 0.0023
H25 2.074 -2.738 -7.374 -0.0001 -0.0001 0.0001
H26 1.395 2.228 -8.612 -0.0001 -0.0001 0.0003